## Bonds broken and formed (calculated, gas phase, 298.15 K, bond dissociation enthalpies in kJ/mol, ±2 kJ/mol)

CC(C)N1CCCC1 + ClCl → CC(C)Cl + ClN1CCCC1
Broken: C-N in CC(C)N1CCCC1 322, Cl-Cl in ClCl 242
Formed: C-Cl in CC(C)Cl 357, N-Cl in ClN1CCCC1 233
ΔH = 564 - 590 = -26 kJ/mol